Bonds broken and formed, calculated (isolated molecules, 298.15 K, bond dissociation enthalpies in kJ/mol, machine-learned potential, ±2 kJ/mol)

O=C(CF)Nc1ccccc1 + C -> CCF + O=CNc1ccccc1; broken C-C in O=C(CF)Nc1ccccc1 371.8, C-H in C 438.0; formed C-C in CCF 388.2, C-H in O=CNc1ccccc1 392.8; ΔH 809.8 - 781.0 = 28.8 kJ/mol